**Conformers, computed (gas phase, atoms numbered as in the SMILES, hydrogens last, machine-learned potential, ±0.004 eV)**

CCO[C@H]1[C@H](C(C)C)CNC[C@H]1[Si@](C)(CNC)CNO:

{"conformer": "1", "shape": "C1-C2-O3-C4 -173°; C2-O3-C4-C5 167°; C4-C5-C6-C7 86°; C11-C12-Si13-C14 -90°; C12-Si13-C15-N16 -63°; O3 on C4 equatorial; C6 on C5 equatorial; Si13 on C12 axial; hydrogen bond N16-H···O3 2.07 Å; hydrogen bond O20-H···N16 1.83 Å", "energy_above_the_lowest_ev": 0.000}
{"conformer": "2", "shape": "C1-C2-O3-C4 55°; C2-O3-C4-C5 59°; C4-C5-C6-C7 51°; C11-C12-Si13-C14 35°; C12-Si13-C15-N16 50°; O3 on C4 axial; C6 on C5 axial; Si13 on C12 equatorial", "energy_above_the_lowest_ev": 0.282}
{"conformer": "3", "shape": "C1-C2-O3-C4 -171°; C2-O3-C4-C5 153°; C4-C5-C6-C7 -54°; C11-C12-Si13-C14 67°; C12-Si13-C15-N16 -47°; hydrogen bond O20-H···N16 1.88 Å", "energy_above_the_lowest_ev": 0.321}
{"conformer": "4", "shape": "C1-C2-O3-C4 82°; C2-O3-C4-C5 77°; C4-C5-C6-C7 -55°; C11-C12-Si13-C14 48°; C12-Si13-C15-N16 -83°; O3 on C4 axial; C6 on C5 axial; Si13 on C12 equatorial", "energy_above_the_lowest_ev": 0.347}
{"conformer": "5", "shape": "C1-C2-O3-C4 169°; C2-O3-C4-C5 76°; C4-C5-C6-C7 55°; C11-C12-Si13-C14 160°; C12-Si13-C15-N16 180°; O3 on C4 axial; C6 on C5 axial; Si13 on C12 equatorial", "energy_above_the_lowest_ev": 0.385}

CCO[C@H]1[C@H](C(C)C)CNC[C@H]1[Si@@](C)(CNC)CNO:

{"conformer": "1", "shape": "C1-C2-O3-C4 69°; C2-O3-C4-C5 127°; C4-C5-C6-C7 -52°; C11-C12-Si13-C14 -146°; C12-Si13-C15-N16 73°; O3 on C4 equatorial; C6 on C5 equatorial; Si13 on C12 axial; hydrogen bond O20-H···N16 1.81 Å", "energy_above_the_lowest_ev": 0.000}
{"conformer": "2", "shape": "C1-C2-O3-C4 -175°; C2-O3-C4-C5 155°; C4-C5-C6-C7 173°; C11-C12-Si13-C14 -52°; C12-Si13-C15-N16 -58°; O3 on C4 equatorial; C6 on C5 equatorial; Si13 on C12 axial; hydrogen bond N10-H···N16 2.19 Å", "energy_above_the_lowest_ev": 0.099}
{"conformer": "3", "shape": "C1-C2-O3-C4 70°; C2-O3-C4-C5 129°; C4-C5-C6-C7 165°; C11-C12-Si13-C14 41°; C12-Si13-C15-N16 -74°; O3 on C4 equatorial; C6 on C5 equatorial; Si13 on C12 axial; hydrogen bond N16-H···O3 2.08 Å", "energy_above_the_lowest_ev": 0.182}
{"conformer": "4", "shape": "C1-C2-O3-C4 -174°; C2-O3-C4-C5 160°; C4-C5-C6-C7 -38°; C11-C12-Si13-C14 -45°; C12-Si13-C15-N16 112°; O3 on C4 equatorial; C6 on C5 equatorial; Si13 on C12 axial", "energy_above_the_lowest_ev": 0.195}
{"conformer": "5", "shape": "C1-C2-O3-C4 83°; C2-O3-C4-C5 78°; C4-C5-C6-C7 -170°; C11-C12-Si13-C14 -45°; C12-Si13-C15-N16 -44°; hydrogen bond N16-H···O3 2.14 Å", "energy_above_the_lowest_ev": 0.204}

CCO[C@H]1[C@H](C(C)C)CNC[C@@H]1[Si@](C)(CNC)CNO:

{"conformer": "1", "shape": "C1-C2-O3-C4 -174°; C2-O3-C4-C5 108°; C4-C5-C6-C7 -71°; C11-C12-Si13-C14 -70°; C12-Si13-C15-N16 -157°; O3 on C4 equatorial; C6 on C5 equatorial; Si13 on C12 equatorial; hydrogen bond O20-H···N16 1.95 Å", "energy_above_the_lowest_ev": 0.000}
{"conformer": "2", "shape": "C1-C2-O3-C4 -176°; C2-O3-C4-C5 102°; C4-C5-C6-C7 -71°; C11-C12-Si13-C14 -83°; C12-Si13-C15-N16 -55°; O3 on C4 equatorial; C6 on C5 equatorial; Si13 on C12 equatorial", "energy_above_the_lowest_ev": 0.225}
{"conformer": "3", "shape": "C1-C2-O3-C4 -173°; C2-O3-C4-C5 -56°; C4-C5-C6-C7 -170°; C11-C12-Si13-C14 -84°; C12-Si13-C15-N16 -52°; O3 on C4 equatorial; C6 on C5 equatorial; Si13 on C12 equatorial", "energy_above_the_lowest_ev": 0.243}
{"conformer": "4", "shape": "C1-C2-O3-C4 -173°; C2-O3-C4-C5 110°; C4-C5-C6-C7 -72°; C11-C12-Si13-C14 167°; C12-Si13-C15-N16 -166°; O3 on C4 equatorial; C6 on C5 equatorial; Si13 on C12 equatorial", "energy_above_the_lowest_ev": 0.251}
{"conformer": "5", "shape": "C1-C2-O3-C4 72°; C2-O3-C4-C5 121°; C4-C5-C6-C7 -164°; C11-C12-Si13-C14 -172°; C12-Si13-C15-N16 62°; O3 on C4 axial; C6 on C5 axial; Si13 on C12 axial", "energy_above_the_lowest_ev": 0.297}

CCO[C@H]1[C@H](C(C)C)CNC[C@@H]1[Si@@](C)(CNC)CNO:

{"conformer": "1", "shape": "C1-C2-O3-C4 82°; C2-O3-C4-C5 86°; C4-C5-C6-C7 -162°; C11-C12-Si13-C14 -178°; C12-Si13-C15-N16 43°; O3 on C4 axial; C6 on C5 axial; Si13 on C12 axial; hydrogen bond N16-H···N10 2.13 Å; hydrogen bond O20-H···N16 1.85 Å", "energy_above_the_lowest_ev": 0.000}
{"conformer": "2", "shape": "C1-C2-O3-C4 178°; C2-O3-C4-C5 82°; C4-C5-C6-C7 -158°; C11-C12-Si13-C14 -168°; C12-Si13-C15-N16 46°; O3 on C4 axial; C6 on C5 axial; Si13 on C12 axial; hydrogen bond N16-H···N10 2.08 Å; hydrogen bond O20-H···N16 1.87 Å", "energy_above_the_lowest_ev": 0.169}
{"conformer": "3", "shape": "C1-C2-O3-C4 83°; C2-O3-C4-C5 87°; C4-C5-C6-C7 -161°; C11-C12-Si13-C14 -36°; C12-Si13-C15-N16 -179°; O3 on C4 axial; C6 on C5 axial; Si13 on C12 axial", "energy_above_the_lowest_ev": 0.266}
{"conformer": "4", "shape": "C1-C2-O3-C4 177°; C2-O3-C4-C5 105°; C4-C5-C6-C7 168°; C11-C12-Si13-C14 160°; C12-Si13-C15-N16 53°; hydrogen bond N10-H···N16 2.28 Å", "energy_above_the_lowest_ev": 0.360}
{"conformer": "5", "shape": "C1-C2-O3-C4 69°; C2-O3-C4-C5 92°; C4-C5-C6-C7 -66°; C11-C12-Si13-C14 48°; C12-Si13-C15-N16 -160°; O3 on C4 equatorial; C6 on C5 equatorial; Si13 on C12 equatorial", "energy_above_the_lowest_ev": 0.362}

CCO[C@H]1[C@H]([C@H](C=O)c2ccccn2)[C@H](S)C[C@H]1S(C)(=O)=O:

{"conformer": "1", "shape": "C1-C2-O3-C4 82°; C2-O3-C4-C5 91°; C4-C5-C6-C7 78°; C5-C6-C7-O8 11°; C5-C6-C9-C10 -94°", "energy_above_the_lowest_ev": 0.000}
{"conformer": "2", "shape": "C1-C2-O3-C4 175°; C2-O3-C4-C5 148°; C4-C5-C6-C7 -177°; C5-C6-C7-O8 -11°; C5-C6-C9-C10 69°", "energy_above_the_lowest_ev": 0.016}
{"conformer": "3", "shape": "C1-C2-O3-C4 -71°; C2-O3-C4-C5 118°; C4-C5-C6-C7 160°; C5-C6-C7-O8 -43°; C5-C6-C9-C10 74°", "energy_above_the_lowest_ev": 0.079}
{"conformer": "4", "shape": "C1-C2-O3-C4 177°; C2-O3-C4-C5 145°; C4-C5-C6-C7 -168°; C5-C6-C7-O8 -136°; C5-C6-C9-C10 -126°", "energy_above_the_lowest_ev": 0.096}
{"conformer": "5", "shape": "C1-C2-O3-C4 177°; C2-O3-C4-C5 82°; C4-C5-C6-C7 161°; C5-C6-C7-O8 -44°; C5-C6-C9-C10 74°", "energy_above_the_lowest_ev": 0.142}

CCO[C@H]1[C@H](C(F)(F)F)[C@H](S)CS[C@]1(NN)OC:

{"conformer": "1", "shape": "C1-C2-O3-C4 -75°; C2-O3-C4-C5 137°; C4-C5-C6-F7 144°; C5-C10-S11-H27 -67°; S13-C14-N15-N16 -165°; O3 on C4 axial; C6 on C5 axial; S11 on C10 equatorial; N15 on C14 equatorial; O17 on C14 axial; hydrogen bond N16-H···O17 2.24 Å", "energy_above_the_lowest_ev": 0.000}
{"conformer": "2", "shape": "C1-C2-O3-C4 -176°; C2-O3-C4-C5 136°; C4-C5-C6-F7 76°; C5-C10-S11-H27 70°; S13-C14-N15-N16 -160°", "energy_above_the_lowest_ev": 0.032}
{"conformer": "3", "shape": "C1-C2-O3-C4 -72°; C2-O3-C4-C5 143°; C4-C5-C6-F7 -96°; C5-C10-S11-H27 52°; S13-C14-N15-N16 -167°; O3 on C4 axial; C6 on C5 axial; S11 on C10 equatorial; N15 on C14 equatorial; O17 on C14 axial", "energy_above_the_lowest_ev": 0.074}
{"conformer": "4", "shape": "C1-C2-O3-C4 -72°; C2-O3-C4-C5 114°; C4-C5-C6-F7 31°; C5-C10-S11-H27 50°; S13-C14-N15-N16 180°; O3 on C4 axial; C6 on C5 axial; S11 on C10 equatorial; N15 on C14 equatorial; O17 on C14 axial; hydrogen bond N16-H···O17 2.22 Å", "energy_above_the_lowest_ev": 0.084}
{"conformer": "5", "shape": "C1-C2-O3-C4 -179°; C2-O3-C4-C5 128°; C4-C5-C6-F7 -49°; C5-C10-S11-H27 83°; S13-C14-N15-N16 -57°", "energy_above_the_lowest_ev": 0.097}